Conformers, calculated (isolated molecules, atoms numbered as in the SMILES, hydrogens last, from a machine-learned potential, ±0.004 eV)

OCC[C@H]1C[C@H]1CO

| conformer | shape | relative energy (eV) |
| --- | --- | --- |
| 1 | H9-O1-C2-C3 -177°; O1-C2-C3-C4 67°; C2-C3-C4-C5 -169°; C5-C6-C7-O8 157°; C6-C7-O8-H20 -57°; hydrogen bond O8-H···O1 1.90 Å | 0.000 |
| 2 | H9-O1-C2-C3 -56°; O1-C2-C3-C4 85°; C2-C3-C4-C5 -157°; C5-C6-C7-O8 157°; C6-C7-O8-H20 61°; hydrogen bond O1-H···O8 1.89 Å | 0.063 |
| 3 | H9-O1-C2-C3 52°; O1-C2-C3-C4 -64°; C2-C3-C4-C5 89°; C5-C6-C7-O8 148°; C6-C7-O8-H20 173° | 0.153 |
| 4 | H9-O1-C2-C3 -179°; O1-C2-C3-C4 -180°; C2-C3-C4-C5 82°; C5-C6-C7-O8 151°; C6-C7-O8-H20 -55° | 0.156 |
| 5 | H9-O1-C2-C3 175°; O1-C2-C3-C4 -62°; C2-C3-C4-C5 -158°; C5-C6-C7-O8 150°; C6-C7-O8-H20 61° | 0.157 |

OCC[C@H]1C[C@@H]1CO

| conformer | shape | relative energy (eV) |
| --- | --- | --- |
| 1 | H9-O1-C2-C3 -66°; O1-C2-C3-C4 63°; C2-C3-C4-C5 -155°; C5-C6-C7-O8 -144°; C6-C7-O8-H20 -172°; hydrogen bond O1-H···O8 2.09 Å | 0.000 |
| 2 | H9-O1-C2-C3 -171°; O1-C2-C3-C4 -50°; C2-C3-C4-C5 -138°; C5-C6-C7-O8 -144°; C6-C7-O8-H20 45°; hydrogen bond O8-H···O1 2.26 Å | 0.043 |

C=C(C=O)c1c(O)c(N(C)CC(C)=O)c(C(F)(F)Cl)c(C)c1Cl

| conformer | shape | relative energy (eV) |
| --- | --- | --- |
| 1 | C1-C2-C3-O4 174°; C1-C2-C5-C6 -69°; C5-C6-O7-H27 -176°; C6-C8-N9-C10 -116°; C8-N9-C11-C12 -124°; hydrogen bond O7-H···O14 2.01 Å | 0.000 |
| 2 | C1-C2-C3-O4 173°; C1-C2-C5-C6 -67°; C5-C6-O7-H27 170°; C6-C8-N9-C10 -88°; C8-N9-C11-C12 -118°; hydrogen bond O7-H···O14 2.12 Å | 0.008 |
| 3 | C1-C2-C3-O4 11°; C1-C2-C5-C6 55°; C5-C6-O7-H27 167°; C6-C8-N9-C10 -88°; C8-N9-C11-C12 -118°; hydrogen bond O7-H···O14 2.10 Å | 0.071 |
| 4 | C1-C2-C3-O4 1°; C1-C2-C5-C6 -122°; C5-C6-O7-H27 168°; C6-C8-N9-C10 -88°; C8-N9-C11-C12 -116°; hydrogen bond O7-H···O14 2.06 Å | 0.079 |
| 5 | C1-C2-C3-O4 -3°; C1-C2-C5-C6 120°; C5-C6-O7-H27 -167°; C6-C8-N9-C10 69°; C8-N9-C11-C12 101°; hydrogen bond O7-H···O14 1.73 Å | 0.130 |

CP(C)(=O)CCCCC=O

| conformer | shape | relative energy (eV) |
| --- | --- | --- |
| 1 | C1-P2-C5-C6 -163°; P2-C5-C6-C7 -59°; C5-C6-C7-C8 177°; C6-C7-C8-C9 -71°; C7-C8-C9-O10 -2° | 0.000 |
| 2 | C1-P2-C5-C6 166°; P2-C5-C6-C7 54°; C5-C6-C7-C8 52°; C6-C7-C8-C9 62°; C7-C8-C9-O10 6° | 0.007 |
| 3 | C1-P2-C5-C6 -74°; P2-C5-C6-C7 -177°; C5-C6-C7-C8 178°; C6-C7-C8-C9 177°; C7-C8-C9-O10 -1° | 0.027 |
| 4 | C1-P2-C5-C6 -175°; P2-C5-C6-C7 78°; C5-C6-C7-C8 -168°; C6-C7-C8-C9 69°; C7-C8-C9-O10 -118° | 0.035 |
| 5 | C1-P2-C5-C6 95°; P2-C5-C6-C7 -63°; C5-C6-C7-C8 -172°; C6-C7-C8-C9 73°; C7-C8-C9-O10 6° | 0.040 |

CN(C)CN(C=O)Cc1ccccc1

| conformer | shape | relative energy (eV) |
| --- | --- | --- |
| 1 | C1-N2-C4-N5 -69°; N2-C4-N5-C6 120°; C4-N5-C6-O7 175°; C4-N5-C8-C9 -70°; N5-C8-C9-C10 -73° | 0.000 |
| 2 | C1-N2-C4-N5 65°; N2-C4-N5-C6 -120°; C4-N5-C6-O7 -178°; C4-N5-C8-C9 -94°; N5-C8-C9-C10 -76° | 0.030 |
| 3 | C1-N2-C4-N5 -171°; N2-C4-N5-C6 -121°; C4-N5-C6-O7 -177°; C4-N5-C8-C9 -98°; N5-C8-C9-C10 -82° | 0.032 |
| 4 | C1-N2-C4-N5 72°; N2-C4-N5-C6 -115°; C4-N5-C6-O7 0°; C4-N5-C8-C9 59°; N5-C8-C9-C10 71° | 0.039 |
| 5 | C1-N2-C4-N5 -62°; N2-C4-N5-C6 -96°; C4-N5-C6-O7 -174°; C4-N5-C8-C9 74°; N5-C8-C9-C10 -108° | 0.075 |

CC(C)(C)[C@]12CCCCC[C@H]1CCC2

| conformer | shape | relative energy (eV) |
| --- | --- | --- |
| 1 | C1-C2-C5-C6 59° | 0.000 |
| 2 | C1-C2-C5-C6 -178° | 0.113 |